Geometry, computed (gas phase, Å, at the energy minimum)

21
C7H10O4
O 0.385 1.438 1.957
H -2.651 0.226 -3.306
H 2.492 -0.018 1.034
O -1.203 1.361 -2.345
C -0.394 1.196 -0.201
H 0.810 0.884 2.632
C -0.932 0.483 -1.358
C 1.049 -1.441 1.886
C -0.205 -0.820 1.328
C -0.067 0.630 0.975
H -0.990 -0.908 2.085
H -0.525 -1.374 0.450
H -0.271 2.264 -0.304
H 0.965 -2.496 2.121
C 2.384 -0.909 1.639
O 1.737 -0.695 2.910
H -1.018 0.085 -3.972
C -1.738 0.770 -3.531
H 3.240 -1.567 1.685
H -1.939 1.597 -4.202
O -1.128 -0.707 -1.483

Structure: COC(=O)/C=C(/O)C[C@H]1CO1

21
C7H10O4
H 0.318 -0.236 -4.600
H -0.929 0.957 -4.201
O 0.637 0.824 -2.843
H 1.424 -0.004 1.844
O -0.853 -1.627 0.139
C 0.561 -0.660 1.758
H 0.685 1.506 -4.735
C -0.536 -0.164 2.662
H 1.356 0.805 -0.424
H -0.912 0.608 4.694
C 0.138 0.751 -4.183
O -0.803 -0.819 -2.332
C 0.593 0.077 -0.641
C 0.071 -0.031 -1.987
H 0.807 0.837 4.087
O -0.727 1.251 2.675
H 0.849 -1.667 2.069
H -1.096 -1.572 -0.814
C -0.228 0.616 3.856
C 0.104 -0.720 0.338
H -1.458 -0.732 2.638

Structure: COC(=O)/C=C(\O)C[C@H]1CO1

24
C10H10FNO2
H -1.579 0.455 -2.992
C 1.433 -1.248 0.131
H -3.023 -2.559 -0.340
C -1.384 -0.224 -2.175
C -2.206 -1.934 -0.668
H 0.405 3.373 2.098
C -0.953 -1.992 -0.067
C -0.140 -0.296 -1.561
C 1.945 -0.145 1.000
F -3.601 -0.982 -2.296
H -0.257 3.144 0.471
O -0.066 0.862 1.795
H 1.215 4.132 0.698
H 2.994 0.105 0.974
O 1.522 2.145 0.849
N 1.591 -1.446 1.569
H 0.681 -1.323 2.011
H 0.662 0.345 -1.903
H 2.187 -1.762 -0.451
H -0.787 -2.680 0.751
C 1.014 0.981 1.273
C 0.085 -1.174 -0.501
C -2.394 -1.048 -1.711
C 0.656 3.271 1.046

Structure: COC(=O)[C@H]1N[C@H]1c1ccc(F)cc1